Calculated positions (Å), relaxed positions (Å), forces (eV/Å, ±0.009) and work on the way back, half of force times distance (eV), distorted molecules. Atoms in the order of the SMILES, hydrogens last

## C[Si](C)(C)c1ccc(CC(=O)O)o1

Positions:
C1 -2.08 1.72 -0.50
Si2 -1.70 -0.03 -0.99
C3 -2.77 -1.21 -0.01
C4 -1.95 -0.18 -2.79
C5 0.09 -0.39 -0.62
C6 1.15 -0.76 -1.39
C7 2.29 -0.86 -0.53
C8 1.85 -0.53 0.71
C9 2.52 -0.42 2.03
C10 2.70 1.01 2.49
O11 2.50 1.99 1.84
O12 3.15 1.04 3.76
O13 0.52 -0.25 0.69
H14 -1.47 2.43 -1.05
H15 -3.13 1.96 -0.68
H16 -1.88 1.88 0.57
H17 -2.58 -2.25 -0.30
H18 -2.57 -1.12 1.05
H19 -3.83 -1.00 -0.18
H20 -1.72 -1.31 -3.11
H21 -2.96 -0.06 -3.11
H22 -1.28 0.38 -3.39
H23 1.12 -0.95 -2.45
H24 3.30 -1.12 -0.79
H25 3.50 -0.88 1.98
H26 1.96 -0.95 2.80
H27 3.26 1.97 3.98

Relaxed positions:
C1 -2.08 1.72 -0.50
Si2 -1.70 -0.03 -0.99
C3 -2.77 -1.21 -0.01
C4 -1.93 -0.28 -2.82
C5 0.09 -0.39 -0.62
C6 1.15 -0.76 -1.39
C7 2.29 -0.86 -0.53
C8 1.85 -0.53 0.71
C9 2.52 -0.42 2.03
C10 2.70 1.01 2.49
O11 2.50 1.99 1.84
O12 3.15 1.04 3.76
O13 0.52 -0.25 0.69
H14 -1.47 2.43 -1.05
H15 -3.13 1.96 -0.68
H16 -1.88 1.88 0.57
H17 -2.58 -2.25 -0.30
H18 -2.57 -1.12 1.05
H19 -3.83 -1.00 -0.18
H20 -1.72 -1.31 -3.11
H21 -2.96 -0.06 -3.11
H22 -1.28 0.38 -3.39
H23 1.12 -0.95 -2.45
H24 3.30 -1.12 -0.79
H25 3.50 -0.88 1.98
H26 1.96 -0.95 2.80
H27 3.26 1.97 3.98

Forces:
C1 0.04 0.00 0.23
Si2 -0.01 0.41 0.60
C3 0.00 -0.03 -0.07
C4 0.87 -3.83 -0.75
C5 0.00 -0.02 -0.03
C6 0.01 -0.01 -0.04
C7 0.00 -0.01 -0.03
C8 -0.02 0.01 0.02
C9 -0.02 -0.01 0.01
C10 0.01 -0.02 0.01
O11 0.00 0.01 0.00
O12 -0.01 -0.01 -0.01
O13 -0.03 0.00 -0.02
H14 0.01 -0.01 -0.02
H15 -0.01 -0.01 -0.01
H16 -0.01 0.06 0.00
H17 -0.01 -0.01 0.00
H18 0.02 0.02 -0.02
H19 -0.01 0.00 0.00
H20 -0.43 2.16 0.75
H21 -0.87 0.46 -0.22
H22 0.42 0.81 -0.43
H23 0.00 0.00 0.02
H24 0.01 0.00 0.00
H25 0.01 0.00 0.00
H26 0.01 0.01 -0.01
H27 0.00 0.02 0.01

Work:
C1 0.00
Si2 0.00
C3 0.00
C4 0.21
C5 0.00
C6 0.00
C7 0.00
C8 0.00
C9 0.00
C10 0.00
O11 0.00
O12 0.00
O13 0.00
H14 0.00
H15 0.00
H16 0.00
H17 0.00
H18 0.00
H19 0.00
H20 0.00
H21 0.00
H22 0.00
H23 0.00
H24 0.00
H25 0.00
H26 0.00
H27 0.00

Sum of the work: 0.21 eV. Energy above the relaxed shape: 0.24 eV

## C[S@@](=O)[C@@H]1C(=O)NC(=O)[C@H]1C(F)F

Positions:
C1 -2.37 1.69 -0.59
S2 -1.85 0.23 0.33
O3 -2.27 -0.96 -0.46
C4 -0.05 0.39 0.13
C5 0.37 0.23 -1.34
O6 0.11 1.03 -2.23
N7 0.95 -0.96 -1.50
C8 1.15 -1.64 -0.29
O9 1.73 -2.71 -0.17
C10 0.57 -0.82 0.82
C11 1.67 -0.44 1.77
F12 2.58 0.39 1.17
F13 1.17 0.33 2.79
H14 -3.44 1.69 -0.55
H15 -2.03 1.59 -1.64
H16 -1.94 2.59 -0.13
H17 0.25 1.35 0.57
H18 1.28 -1.33 -2.37
H19 -0.11 -1.42 1.34
H20 2.21 -1.26 2.20

Relaxed positions:
C1 -2.37 1.68 -0.61
S2 -1.87 0.25 0.33
O3 -2.25 -0.96 -0.44
C4 -0.06 0.39 0.14
C5 0.34 0.25 -1.33
O6 0.15 1.04 -2.21
N7 0.97 -0.97 -1.46
C8 1.17 -1.66 -0.29
O9 1.73 -2.71 -0.17
C10 0.59 -0.81 0.84
C11 1.68 -0.42 1.80
F12 2.59 0.37 1.16
F13 1.16 0.31 2.81
H14 -3.45 1.69 -0.58
H15 -2.01 1.60 -1.63
H16 -1.98 2.58 -0.13
H17 0.26 1.36 0.53
H18 1.29 -1.31 -2.36
H19 -0.14 -1.42 1.38
H20 2.21 -1.28 2.21

Forces:
C1 0.92 0.25 -0.32
S2 -0.73 -0.33 -0.34
O3 0.36 0.55 0.35
C4 0.35 0.26 -0.01
C5 -1.66 2.55 -1.06
O6 0.53 -0.82 0.97
N7 0.76 -1.56 1.38
C8 1.15 -2.09 -0.62
O9 -0.98 1.82 -0.26
C10 1.22 0.94 -0.65
C11 0.60 1.34 0.45
F12 -0.24 -0.49 -0.32
F13 -0.36 -0.36 -0.01
H14 -0.50 0.05 0.12
H15 -0.09 0.05 0.43
H16 -0.27 -0.46 -0.21
H17 -0.07 -0.38 -0.34
H18 0.06 0.01 -0.39
H19 -1.12 -0.85 0.77
H20 0.08 -0.48 0.05

Work:
C1 0.00
S2 0.00
O3 0.01
C4 0.00
C5 0.05
O6 0.02
N7 0.04
C8 0.03
O9 0.00
C10 0.01
C11 0.02
F12 0.01
F13 0.01
H14 0.00
H15 0.00
H16 0.01
H17 0.00
H18 0.00
H19 0.03
H20 0.01

Sum of the work: 0.24 eV. Energy above the relaxed shape: 0.23 eV

## CS/C=C/C=C\[N+](=O)[O-]

Positions:
C1 -1.99 2.15 0.02
S2 -1.93 1.54 1.69
C3 -0.86 0.09 1.54
C4 -0.16 -0.14 0.48
C5 0.87 -1.29 0.61
C6 1.74 -1.73 -0.47
N7 1.78 -1.33 -1.68
O8 2.67 -1.87 -2.60
O9 1.11 -0.38 -2.33
H10 -0.98 2.65 -0.01
H11 -2.28 1.24 -0.70
H12 -2.66 2.90 0.06
H13 -0.66 -0.22 2.56
H14 -0.32 0.27 -0.41
H15 0.91 -1.78 1.35
H16 2.47 -2.55 -0.18

Relaxed positions:
C1 -1.97 2.14 0.04
S2 -1.98 1.43 1.69
C3 -0.80 0.19 1.54
C4 -0.07 -0.14 0.46
C5 0.89 -1.21 0.54
C6 1.72 -1.71 -0.39
N7 1.83 -1.24 -1.75
O8 2.67 -1.81 -2.44
O9 1.10 -0.34 -2.14
H10 -0.98 2.54 -0.19
H11 -2.25 1.40 -0.70
H12 -2.69 2.95 0.05
H13 -0.66 -0.36 2.47
H14 -0.18 0.38 -0.48
H15 0.97 -1.70 1.50
H16 2.41 -2.52 -0.20

Forces:
C1 2.84 -3.45 -0.60
S2 -0.12 -1.76 0.80
C3 -2.14 3.63 2.82
C4 3.93 -5.46 1.35
C5 -0.52 7.93 -14.27
C6 -1.16 -2.04 8.50
N7 1.96 3.51 -12.86
O8 -2.03 0.21 4.42
O9 0.33 -2.08 4.05
H10 -0.80 -0.85 -1.29
H11 0.96 2.54 1.26
H12 -2.57 2.23 -0.30
H13 0.07 -0.74 -0.18
H14 -0.29 1.57 -3.29
H15 0.60 -6.43 10.45
H16 -1.05 1.17 -0.88

Work:
C1 0.04
S2 0.10
C3 0.12
C4 0.16
C5 0.81
C6 0.33
N7 0.66
O8 0.36
O9 0.34
H10 0.16
H11 0.22
H12 0.10
H13 0.06
H14 0.18
H15 0.54
H16 0.06

Sum of the work: 4.24 eV. Energy above the relaxed shape: 4.18 eV